**Tautomeric equilibria (computed, gas phase, 298.15 K, machine-learned potential, ±2 kJ/mol)**

tautomer A,tautomer B,ΔH (A to B) (kJ/mol),ΔG (A to B) (kJ/mol)
OCC1CC=C(O)C(C(F)(F)F)C1,O=C1CCC(CO)CC1C(F)(F)F,-37.6,-37.9
OCC1CCC(O)=C(C(F)(F)F)C1,O=C1CCC(CO)CC1C(F)(F)F,-27.7,-28.1
OCC1CC=C(O)C(CO)C1,O=C1CCC(CO)CC1CO,-47.3,-47.4
OCC1=C(O)CCC(CO)C1,O=C1CCC(CO)CC1CO,-40.9,-40.1
OCC1CC=C(O)C(Cc2ccccc2)C1,O=C1CCC(CO)CC1Cc1ccccc1,-43.9,-45.0
OCC1CCC(O)=C(Cc2ccccc2)C1,O=C1CCC(CO)CC1Cc1ccccc1,-38.7,-39.4